# Heats of reaction (calculated, isolated molecules, 298.15 K, from a machine-learned potential, ±0.6 kcal/mol)

reaction: type; ΔH (kcal/mol); ΔG (kcal/mol)
C=CC=Cc1ccco1 + nitric acid (O[N+](=O)[O-]) → C=CC=Cc1occc1[N+](=O)[O-] + water (O): nitration of the aromatic ring with nitric acid; -28.0; -26.6
C=CC=Cc1ccco1 + hydrogen chloride (Cl) → C=CC(Cl)Cc1ccco1: addition of hydrogen chloride to the C=C bond; -6.8; 3.5
C=CCC=CB(O)O + water (O) → CC(O)CC=CB(O)O: addition of water to the C=C bond; -12.9; -1.7
C=CCC=CB(O)O + 1,3-butadiene (C=CC=C) → C=CCC1CC=CCC1B(O)O: Diels-Alder reaction with 1,3-butadiene; -35.5; -20.5
C=CCC=CC#N + 1,3-butadiene (C=CC=C) → N#CC=CCC1CC=CCC1: Diels-Alder reaction with 1,3-butadiene; -40.7; -25.5
C=CCC=CC#N + methane (C) → propene (C=CC) + CC=CC#N: exchange of groups with methane; 1.4; -0.4
C=CCC=CC(N)=O + hydrogen chloride (Cl) → CC(Cl)CC=CC(N)=O: addition of hydrogen chloride to the C=C bond; -17.5; -6.3
C=CCC=CC(N)=O + water (O) → C=CCCC(O)C(N)=O: addition of water to the C=C bond; -10.6; 2.0
C=CCC=CC1CC1 + water (O) → OCCCC=CC1CC1: addition of water to the C=C bond; -9.6; 2.0
C=CCC=CC1CC1 + bromine (BrBr) → C=CCC(Br)C(Br)C1CC1: addition of bromine to the C=C bond; -30.6; -18.2
C=CCC=CCC + chlorine (ClCl) → C=CCC=CCCCl + hydrogen chloride (Cl): chlorination of a saturated carbon; -28.7; -28.3
C=CCC=CCC + 1,3-butadiene (C=CC=C) → C=CCC1CC=CCC1CC: Diels-Alder reaction with 1,3-butadiene; -38.1; -22.3
C=CCC=CCC(=O)O + hydrogen ([H][H]) → CCCC=CCC(=O)O: hydrogenation of the C=C bond; -30.4; -21.7
C=CCC=CCC(=O)O + chlorine (ClCl) → C=CCC=CC(Cl)C(=O)O + hydrogen chloride (Cl): chlorination of a saturated carbon; -25.3; -24.7
C=CCC=CCCO + hydrogen chloride (Cl) → C=CCCC(Cl)CCO: addition of hydrogen chloride to the C=C bond; -14.6; -4.2
C=CCC=CCCO + bromine (BrBr) → C=CCC(Br)C(Br)CCO: addition of bromine to the C=C bond; -29.5; -17.8
C=CCC=CCF + hydrogen ([H][H]) → C=CCCCCF: hydrogenation of the C=C bond; -29.5; -20.8
C=CCC=CCF + hydrogen ([H][H]) → CCCC=CCF: hydrogenation of the C=C bond; -30.5; -21.9
C=CCC=CCOC + methane (C) → C=CCC=C + CCOC: exchange of groups with methane; 3.7; 1.9
C=CCC=CCOC + hydrogen ([H][H]) → CCCC=CCOC: hydrogenation of the C=C bond; -30.4; -21.9
C=CCC=CCc1ccccc1 + methane (C) → ethylene (C=C) + CCC=CCc1ccccc1: exchange of groups with methane; 5.0; 4.0
C=CCC=CCc1ccccc1 + chlorine (ClCl) → C=CCC=CCc1cccc(Cl)c1 + hydrogen chloride (Cl): chlorination of the aromatic ring; -29.6; -28.9
C=CCC=C[Si](C)(C)C + hydrogen ([H][H]) → CCCC=C[Si](C)(C)C: hydrogenation of the C=C bond; -29.4; -21.2
C=CCC=C[Si](C)(C)C + hydrogen ([H][H]) → C=CCCC[Si](C)(C)C: hydrogenation of the C=C bond; -27.9; -19.6